# Bond strengths, calculated (isolated molecules, 298.15 K, ±0.5 kcal/mol)

## CN(C)c1ccc(Br)cn1

bond: radicals formed | bond dissociation enthalpy (kcal/mol)
C-N: methyl radical, [CH3] + C[N]c1ccc(Br)cn1 | 73.7
C-N: C[N]C + Brc1cc[c]nc1 | 96.9
C-Br: CN(C)c1cc[c]cn1 + bromine atom, [Br] | 83.3
C-H: [CH2]N(C)c1ccc(Br)cn1 + hydrogen atom, [H] | 90.6
C-H: CN(C)c1[c]cc(Br)cn1 + hydrogen atom, [H] | 111.1
C-H: CN(C)c1c[c]c(Br)cn1 + hydrogen atom, [H] | 113.1
C-H: CN(C)c1ccc(Br)[c]n1 + hydrogen atom, [H] | 107.8

## CN(C)c1ccc(Br)nc1

C-N: methyl radical, [CH3] + C[N]c1ccc(Br)nc1 | 70.2
C-N: C[N]C + Brc1cc[c]cn1 | 95.8
C-Br: CN(C)c1cc[c]nc1 + bromine atom, [Br] | 78.7
C-H: [CH2]N(C)c1ccc(Br)nc1 + hydrogen atom, [H] | 90.8
C-H: CN(C)c1[c]cc(Br)nc1 + hydrogen atom, [H] | 111.1
C-H: CN(C)c1c[c]c(Br)nc1 + hydrogen atom, [H] | 113.6
C-H: CN(C)c1[c]nc(Br)cc1 + hydrogen atom, [H] | 105.6

## CN(C)c1ccc(C(F)(F)F)cn1

C-N: methyl radical, [CH3] + C[N]c1ccc(C(F)(F)F)cn1 | 76.2
C-N: C[N]C + FC(F)(F)c1cc[c]nc1 | 98.4
C-C: CN(C)c1cc[c]cn1 + F[C](F)F | 113.0
C-F: CN(C)c1ccc([C](F)F)cn1 + fluorine atom, [F] | 120.2
C-H: [CH2]N(C)c1ccc(C(F)(F)F)cn1 + hydrogen atom, [H] | 91.0
C-H: CN(C)c1[c]cc(C(F)(F)F)cn1 + hydrogen atom, [H] | 111.6
C-H: CN(C)c1c[c]c(C(F)(F)F)cn1 + hydrogen atom, [H] | 113.1
C-H: CN(C)c1ccc(C(F)(F)F)[c]n1 + hydrogen atom, [H] | 107.4

## CN(C)c1ccc(C(F)(F)F)nc1

C-N: methyl radical, [CH3] + C[N]c1ccc(C(F)(F)F)nc1 | 72.0
C-N: C[N]C + FC(F)(F)c1cc[c]cn1 | 96.9
C-C: CN(C)c1cc[c]nc1 + F[C](F)F | 106.8
C-F: CN(C)c1ccc([C](F)F)nc1 + fluorine atom, [F] | 119.9
C-H: [CH2]N(C)c1ccc(C(F)(F)F)nc1 + hydrogen atom, [H] | 91.0
C-H: CN(C)c1[c]cc(C(F)(F)F)nc1 + hydrogen atom, [H] | 111.6
C-H: CN(C)c1c[c]c(C(F)(F)F)nc1 + hydrogen atom, [H] | 113.7
C-H: CN(C)c1[c]nc(C(F)(F)F)cc1 + hydrogen atom, [H] | 105.1

## CN(C)c1ccc(C(N)=O)cn1

C-N: methyl radical, [CH3] + C[N]c1ccc(C(N)=O)cn1 | 75.6
C-N: C[N]C + NC(=O)c1cc[c]nc1 | 98.0
C-C: CN(C)c1cc[c]cn1 + N[C]=O | 103.7
C-N: CN(C)c1ccc([C]=O)cn1 + amino radical, [NH2] | 97.1
C-H: [CH2]N(C)c1ccc(C(N)=O)cn1 + hydrogen atom, [H] | 90.8
C-H: CN(C)c1[c]cc(C(N)=O)cn1 + hydrogen atom, [H] | 111.3
C-H: CN(C)c1c[c]c(C(N)=O)cn1 + hydrogen atom, [H] | 110.7
N-H: CN(C)c1ccc(C([NH])=O)cn1 + hydrogen atom, [H] | 109.8
C-H: CN(C)c1ccc(C(N)=O)[c]n1 + hydrogen atom, [H] | 104.1

## CN(C)c1ccc(C(N)=O)nc1

C-N: methyl radical, [CH3] + C[N]c1ccc(C(N)=O)nc1 | 70.7
C-N: C[N]C + NC(=O)c1cc[c]cn1 | 96.5
C-C: CN(C)c1cc[c]nc1 + N[C]=O | 102.2
C-N: CN(C)c1ccc([C]=O)nc1 + amino radical, [NH2] | 103.6
C-H: [CH2]N(C)c1ccc(C(N)=O)nc1 + hydrogen atom, [H] | 90.4
C-H: CN(C)c1[c]cc(C(N)=O)nc1 + hydrogen atom, [H] | 111.0
C-H: CN(C)c1c[c]c(C(N)=O)nc1 + hydrogen atom, [H] | 114.9
N-H: CN(C)c1ccc(C([NH])=O)nc1 + hydrogen atom, [H] | 115.3
C-H: CN(C)c1[c]nc(C(N)=O)cc1 + hydrogen atom, [H] | 105.2